Geometry and vibrations (calculated, isolated molecules, Å, at the energy minimum):

N[C@]1(CO)CCS[C@H]1/N=C/c1ccccc1NO, C12H17N3O2S:

35
N[C@]1(CO)CCS[C@H]1/N=C/c1ccccc1NO
H -2.3727 0.8696 0.6248
H -3.6963 -1.5101 -1.7141
C -2.8197 1.0390 -0.3541
C 2.2883 -0.3498 0.4370
H -3.8647 0.7379 -0.3154
C 3.4943 -0.8900 -0.0247
S -0.9985 2.6679 -1.4791
N 0.1550 0.5255 -0.3190
H -1.5134 -1.3595 0.0078
N -2.7576 0.2441 -2.6582
H 1.6949 0.0374 -1.6029
C -2.0511 0.2103 -1.3777
H -2.9335 1.1983 -2.9474
H 4.8681 -1.8521 2.9002
H -3.4066 2.8145 -1.4770
H 0.5186 0.6031 4.1343
H -2.1807 -0.1707 -3.3816
C -1.9510 -1.2602 -0.9826
N 0.9126 0.3257 2.3132
C 1.3374 0.1040 -0.5683
C -2.6646 2.5062 -0.7420
O 0.4741 -0.1687 3.5648
H 2.7704 -0.8903 3.7557
C 4.1561 -1.4266 2.2069
H -0.1664 0.6182 -2.4030
C 2.0397 -0.3231 1.8280
H 5.3540 -1.8396 0.4637
H -2.7400 3.1678 0.1165
H -1.2918 -1.7758 -1.6950
C 4.4317 -1.4242 0.8412
H 0.1444 0.3348 1.6500
C 2.9792 -0.8836 2.6979
H 3.6774 -0.8952 -1.0919
C -0.6620 0.8771 -1.4585
O -3.2256 -1.8619 -0.9496

Frequencies (harmonic, cm-1): 18, 38, 54, 98, 102, 133, 134, 166, 184, 203, 227, 252, 264, 286, 325, 338, 348, 353, 371, 400, 440, 475, 483, 515, 526, 554, 574, 599, 663, 676, 704, 724, 752, 767, 767, 793, 857, 875, 890, 896, 926, 952, 957, 984, 995, 998, 1012, 1042, 1055, 1062, 1074, 1094, 1102, 1138, 1148, 1176, 1179, 1211, 1231, 1240, 1262, 1269, 1294, 1314, 1332, 1345, 1352, 1367, 1398, 1399, 1416, 1446, 1471, 1481, 1497, 1510, 1516, 1540, 1625, 1656, 1663, 1675, 2968, 2989, 3011, 3065, 3072, 3118, 3122, 3134, 3172, 3189, 3211, 3229, 3470, 3487, 3572, 3758, 3817
Zero-point energy: 181.0 kcal/mol
Entropy at 298.15 K (vibrations below 60 cm^-1 counted as 60): 554.8 J/(mol K)
Rotational constants (GHz): 0.650, 0.203, 0.200

N[C@]1(CO)CCS[C@H]1/N=C\c1ccccc1NO, C12H17N3O2S:

35
N[C@]1(CO)CCS[C@H]1/N=C\c1ccccc1NO
H -0.7679 -0.5612 3.9880
N 1.2726 -1.5388 2.0949
H -1.0051 -2.1567 -3.5854
C -2.3796 1.0605 -2.0017
H 1.0337 -1.5407 -2.9096
H 2.2034 0.0471 -1.3785
N 0.2003 1.4516 0.2426
C -0.2602 1.6534 -0.9270
H 2.5031 1.3910 1.0317
H 1.7311 -1.7238 2.9788
C 1.1751 -0.0945 1.8585
C -3.2306 0.2505 -2.7371
C -0.7103 0.3341 3.3715
H 0.0887 -0.6693 0.0697
H 2.6159 -1.3233 0.4238
H -0.1572 2.6657 -1.3124
H 0.3483 -1.9523 2.1374
N 0.7755 -0.8979 -2.1720
C 0.7350 0.7184 3.0730
H -1.2548 1.1335 3.8667
H -3.3755 -1.5640 -3.8819
C 0.0682 0.1256 0.8157
H -4.2644 0.5304 -2.8750
C -1.0413 0.7172 -1.7828
H 3.2779 0.2322 2.1345
S -1.4895 -0.0218 1.7558
C -2.7327 -0.9224 -3.2963
H 0.7910 1.7769 2.8166
O 2.9089 -0.4257 0.2083
C 2.5349 0.3495 1.3384
H -2.7544 1.9746 -1.5593
C -0.5438 -0.4506 -2.3732
C -1.4003 -1.2589 -3.1263
H 1.3824 0.5326 3.9324
O 1.7217 0.1571 -2.2200

Frequencies (harmonic, cm-1): 39, 51, 73, 96, 118, 140, 159, 174, 206, 217, 236, 255, 273, 308, 324, 360, 377, 399, 421, 462, 471, 478, 535, 543, 566, 606, 611, 646, 667, 706, 724, 750, 773, 781, 795, 806, 840, 869, 884, 909, 932, 938, 961, 966, 990, 992, 999, 1019, 1045, 1060, 1075, 1080, 1106, 1130, 1147, 1176, 1195, 1211, 1215, 1220, 1265, 1272, 1294, 1304, 1338, 1344, 1361, 1371, 1395, 1399, 1447, 1456, 1480, 1492, 1503, 1512, 1534, 1550, 1633, 1650, 1652, 1692, 3009, 3044, 3068, 3086, 3100, 3109, 3130, 3136, 3168, 3176, 3195, 3212, 3483, 3517, 3530, 3570, 3694
Zero-point energy: 181.9 kcal/mol
Entropy at 298.15 K (vibrations below 60 cm^-1 counted as 60): 538.6 J/(mol K)
Rotational constants (GHz): 0.627, 0.309, 0.247